Computed conformers (gas phase, atoms numbered as in the SMILES, hydrogens last, from a machine-learned potential, ±0.1 kcal/mol):

O=C(NCCl)[C@H](CF)[N+](=O)[O-]

conformer	shape	ΔE (kcal/mol)
1	O1-C2-N3-C4 -7°; C2-N3-C4-Cl5 -88°; O1-C2-C6-C7 -16°; C2-C6-C7-F8 172°; C2-C6-N9-O10 96°; hydrogen bond N3-H···O11 2.16 Å	0.00
2	O1-C2-N3-C4 7°; C2-N3-C4-Cl5 87°; O1-C2-C6-C7 -82°; C2-C6-C7-F8 174°; C2-C6-N9-O10 67°; hydrogen bond N3-H···O10 2.05 Å	0.06
3	O1-C2-N3-C4 -8°; C2-N3-C4-Cl5 -91°; O1-C2-C6-C7 -89°; C2-C6-C7-F8 173°; C2-C6-N9-O10 -115°; hydrogen bond N3-H···O11 2.03 Å	0.65
4	O1-C2-N3-C4 -164°; C2-N3-C4-Cl5 74°; O1-C2-C6-C7 17°; C2-C6-C7-F8 176°; C2-C6-N9-O10 -100°	3.14

NCc1ccccc1O

conformer	shape	ΔE (kcal/mol)
1	H10-N1-C2-C3 175°; N1-C2-C3-C4 135°; C7-C8-O9-H18 -160°; hydrogen bond O9-H···N1 1.86 Å	0.00
2	H10-N1-C2-C3 55°; N1-C2-C3-C4 -111°; C7-C8-O9-H18 -2°	4.85
3	H10-N1-C2-C3 71°; N1-C2-C3-C4 9°; C7-C8-O9-H18 0°	5.88
4	H10-N1-C2-C3 -59°; N1-C2-C3-C4 1°; C7-C8-O9-H18 0°	5.97
5	H10-N1-C2-C3 59°; N1-C2-C3-C4 0°; C7-C8-O9-H18 179°	6.76